Calculated bond dissociation enthalpies (gas phase, 298.15 K, ±0.5 kcal/mol)

**C=CCSCC(N)=O**

bond: radicals formed | bond dissociation enthalpy (kcal/mol)
N-H: C=CCSCC([NH])=O + hydrogen atom ([H]) | 113.0
C-H: [CH]=CCSCC(N)=O + hydrogen atom ([H]) | 111.8
C-H: C=[C]CSCC(N)=O + hydrogen atom ([H]) | 109.4
C-N: C=CCSC[C]=O + amino radical ([NH2]) | 100.2
C-C: vinyl radical ([CH]=C) + [CH2]SCC(N)=O | 95.5
C-H: C=CCS[CH]C(N)=O + hydrogen atom ([H]) | 91.1
C-H: C=C[CH]SCC(N)=O + hydrogen atom ([H]) | 83.4
C-C: [CH2]SCC=C + N[C]=O | 81.6
C-S: C=CC[S] + [CH2]C(N)=O | 73.2
C-S: allyl radical ([CH2]C=C) + NC(=O)C[S] | 61.5

**C=CCSCC1CC1**

C-H: [CH]=CCSCC1CC1 + hydrogen atom ([H]) | 110.9
C-H: C=CCSCC1[CH]C1 + hydrogen atom ([H]) | 108.7
C-H: C=[C]CSCC1CC1 + hydrogen atom ([H]) | 107.3
C-H: C=CCSC[C]1CC1 + hydrogen atom ([H]) | 106.4
C-C: vinyl radical ([CH]=C) + [CH2]SCC1CC1 | 94.1
C-H: C=CCS[CH]C1CC1 + hydrogen atom ([H]) | 92.2
C-C: [CH2]SCC=C + [CH]1CC1 | 91.6
C-H: C=C[CH]SCC1CC1 + hydrogen atom ([H]) | 82.9
C-S: C=CC[S] + [CH2]C1CC1 | 72.4
C-S: allyl radical ([CH2]C=C) + [S]CC1CC1 | 60.2